# Tautomers, computed (gas phase, 298.15 K, ±0.4 kcal/mol)

{"tautomer_a": "C=C(O)CC#CCS", "tautomer_b": "CC(=O)CC#CCS", "delta_h_a_to_b_kcal_per_mol": -11.2, "delta_g_a_to_b_kcal_per_mol": -11.8}
{"tautomer_a": "CC(O)=CC#CCS", "tautomer_b": "CC(=O)CC#CCS", "delta_h_a_to_b_kcal_per_mol": -2.4, "delta_g_a_to_b_kcal_per_mol": -3.1}
{"tautomer_a": "CC=C1C=NC(S)=N1", "tautomer_b": "C=Cc1c[nH]c(S)n1", "delta_h_a_to_b_kcal_per_mol": -6.0, "delta_g_a_to_b_kcal_per_mol": -6.3}
{"tautomer_a": "C=Cc1cnc(S)[nH]1", "tautomer_b": "C=Cc1c[nH]c(S)n1", "delta_h_a_to_b_kcal_per_mol": -0.1, "delta_g_a_to_b_kcal_per_mol": 0.0}
{"tautomer_a": "C=Cc1c[nH]c(=S)[nH]1", "tautomer_b": "C=Cc1c[nH]c(S)n1", "delta_h_a_to_b_kcal_per_mol": 6.5, "delta_g_a_to_b_kcal_per_mol": 5.7}
{"tautomer_a": "CCC1=NC(=S)N=C1", "tautomer_b": "C=Cc1c[nH]c(S)n1", "delta_h_a_to_b_kcal_per_mol": -15.0, "delta_g_a_to_b_kcal_per_mol": -15.3}
{"tautomer_a": "N=C(O)CSSCF", "tautomer_b": "NC(=O)CSSCF", "delta_h_a_to_b_kcal_per_mol": -12.6, "delta_g_a_to_b_kcal_per_mol": -12.9}
{"tautomer_a": "NC(O)=CSSCF", "tautomer_b": "NC(=O)CSSCF", "delta_h_a_to_b_kcal_per_mol": -16.3, "delta_g_a_to_b_kcal_per_mol": -16.8}
{"tautomer_a": "COC(O)=CB(C)C", "tautomer_b": "COC(=O)CB(C)C", "delta_h_a_to_b_kcal_per_mol": -17.5, "delta_g_a_to_b_kcal_per_mol": -19.1}
{"tautomer_a": "N#Cc1cc[nH]c(=O)c1", "tautomer_b": "N#Cc1ccnc(O)c1", "delta_h_a_to_b_kcal_per_mol": -1.2, "delta_g_a_to_b_kcal_per_mol": -1.0}
{"tautomer_a": "OC#CC=CCl", "tautomer_b": "O=C=CC=CCl", "delta_h_a_to_b_kcal_per_mol": -32.0, "delta_g_a_to_b_kcal_per_mol": -31.1}